Isomers, calculated (isolated molecules, 298.15 K):

C4H9BrOS2 (±0.18 kcal/mol)

{"isomer": "C[S@@](=O)[C@H](Br)CCS", "delta_h_relative_to_the_lowest_isomer_listed_kcal_per_mol": 0.7}
{"isomer": "C[S@@](=O)[C@@H](Br)CCS", "delta_h_relative_to_the_lowest_isomer_listed_kcal_per_mol": 0.0}

C11H11N3O (±0.2 kcal/mol)

{"isomer": "COc1ccc(/C=N\\c2cc[nH]c2)cn1", "delta_h_relative_to_the_lowest_isomer_listed_kcal_per_mol": 6.9}
{"isomer": "COc1ccc(/C=N/c2cc[nH]c2)cn1", "delta_h_relative_to_the_lowest_isomer_listed_kcal_per_mol": 0.0}

C8H16N6S (±0.7 kcal/mol)

{"isomer": "CSc1nnn([C@@H](C)N2CCCNC2)n1", "delta_h_relative_to_the_lowest_isomer_listed_kcal_per_mol": 7.9}
{"isomer": "CN(C)[C@H]1NC[C@H](Cc2nnsn2)CN1", "delta_h_relative_to_the_lowest_isomer_listed_kcal_per_mol": 1.8}
{"isomer": "C[C@@H]1C[C@H](S[C@](C)(N)c2nnn[nH]2)CN1", "delta_h_relative_to_the_lowest_isomer_listed_kcal_per_mol": 0.0}

C5H9ClN2O (±0.4 kcal/mol)

{"isomer": "CC(=O)N[N@@]1C[C@@H]1CCl", "delta_h_relative_to_the_lowest_isomer_listed_kcal_per_mol": 55.8}
{"isomer": "O=CN1CCN(Cl)CC1", "delta_h_relative_to_the_lowest_isomer_listed_kcal_per_mol": 41.1}
{"isomer": "NC[C@@H]1CC(=O)N(Cl)C1", "delta_h_relative_to_the_lowest_isomer_listed_kcal_per_mol": 36.1}
{"isomer": "N[C@@H]1CCN(Cl)C(=O)C1", "delta_h_relative_to_the_lowest_isomer_listed_kcal_per_mol": 33.9}
{"isomer": "CC(=O)NC/C=N/CCl", "delta_h_relative_to_the_lowest_isomer_listed_kcal_per_mol": 21.0}
{"isomer": "C=CCNC(=O)NCCl", "delta_h_relative_to_the_lowest_isomer_listed_kcal_per_mol": 18.3}
{"isomer": "C=C(C)NC(=O)NCCl", "delta_h_relative_to_the_lowest_isomer_listed_kcal_per_mol": 12.9}
{"isomer": "NC(=O)N1CC[C@@H](Cl)C1", "delta_h_relative_to_the_lowest_isomer_listed_kcal_per_mol": 0.0}

C9H13BrClFO3S (±0.3 kcal/mol)

{"isomer": "CS(=O)(=O)[C@@](F)(CBr)[C@H]1C[C@H](CC(=O)Cl)C1", "delta_h_relative_to_the_lowest_isomer_listed_kcal_per_mol": 0.3}
{"isomer": "CS(=O)(=O)[C@@](F)(CBr)[C@H]1C[C@@H](CC(=O)Cl)C1", "delta_h_relative_to_the_lowest_isomer_listed_kcal_per_mol": 0.0}

C9H11NO2 (±0.5 kcal/mol)

{"isomer": "COCC(=O)c1ccc(N)cc1", "delta_h_relative_to_the_lowest_isomer_listed_kcal_per_mol": 16.7}
{"isomer": "O=C(CCCO)c1ccncc1", "delta_h_relative_to_the_lowest_isomer_listed_kcal_per_mol": 14.1}
{"isomer": "Nc1ccc(CC(=O)CO)cc1", "delta_h_relative_to_the_lowest_isomer_listed_kcal_per_mol": 5.6}
{"isomer": "NCCC(=O)Oc1ccccc1", "delta_h_relative_to_the_lowest_isomer_listed_kcal_per_mol": 2.4}
{"isomer": "Nc1ccc(C(=O)CCO)cc1", "delta_h_relative_to_the_lowest_isomer_listed_kcal_per_mol": 1.8}
{"isomer": "COc1ccc(CC(N)=O)cc1", "delta_h_relative_to_the_lowest_isomer_listed_kcal_per_mol": 0.0}

C11H9F2NO (±0.7 kcal/mol)

{"isomer": "C#CCC(=O)N(c1ccccc1)C(F)F", "delta_h_relative_to_the_lowest_isomer_listed_kcal_per_mol": 40.2}
{"isomer": "ONc1ccc2c(C(F)F)cccc2c1", "delta_h_relative_to_the_lowest_isomer_listed_kcal_per_mol": 34.0}
{"isomer": "FC(F)COc1cccc2ccncc12", "delta_h_relative_to_the_lowest_isomer_listed_kcal_per_mol": 12.5}
{"isomer": "Cc1cccc2cnc(C(F)F)c(O)c12", "delta_h_relative_to_the_lowest_isomer_listed_kcal_per_mol": 0.0}

C11H14ClN5O3 (±0.3 kcal/mol)

{"isomer": "NC[C@@]1(C(=O)O)C[C@H](NC(=O)Nc2cccnn2)[C@@H]1Cl", "delta_h_relative_to_the_lowest_isomer_listed_kcal_per_mol": 3.8}
{"isomer": "NC[C@@]1(C(=O)O)C[C@@H](NC(=O)Nc2cccnn2)[C@H]1Cl", "delta_h_relative_to_the_lowest_isomer_listed_kcal_per_mol": 2.5}
{"isomer": "NC[C@@]1(C(=O)O)C[C@@H](NC(=O)Nc2cccnn2)[C@@H]1Cl", "delta_h_relative_to_the_lowest_isomer_listed_kcal_per_mol": 2.3}
{"isomer": "NC[C@@]1(C(=O)O)C[C@H](NC(=O)Nc2cccnn2)[C@H]1Cl", "delta_h_relative_to_the_lowest_isomer_listed_kcal_per_mol": 0.0}